**Isomers of C6H11NO6S (computed, isolated molecules, 298.15 K, ±3 kJ/mol)**

isomer: relative enthalpy (kJ/mol)
- CC(=O)OCOC(=O)NCS(C)(=O)=O: 0.0
- CC(=O)OCNC(=O)COS(C)(=O)=O: 4.9
- CC(=O)OCNC(=O)OCS(C)(=O)=O: 12.7
- COC(=O)COC(=O)NCS(C)(=O)=O: 23.7
- CC(=O)OCNS(=O)(=O)COC(C)=O: 24.8
- COC(=O)CNC(=O)OCS(C)(=O)=O: 33.6
- CC(=O)NCOC(=O)[C@@H](O)S(C)(=O)=O: 36.2
- COC(=O)CS(=O)(=O)NCOC(C)=O: 40.9
- COC(=O)CNS(=O)(=O)COC(C)=O: 53.1
- COC(=O)CNS(=O)(=O)CC(=O)OC: 61.3
- COC(=O)[C@@H](N)C(=O)OCS(C)(=O)=O: 82.0
- O=[N+]([O-])[C@@H]1CCC[C@@H](OS(=O)(=O)O)C1: 273.4